Calculated isomers of C12H15FN2O2S (gas phase, 298.15 K, ±1.2 kJ/mol)

isomer: relative enthalpy (kJ/mol)
- O=C(N[C@]12CCC[C@@H]1COCS2)n1ccc(F)c1: 17.6
- O=C(N[C@]12CCC[C@H]1COCS2)n1ccc(F)c1: 0.0